**Reaction energies, calculated (gas phase, 298.15 K, ±0.02 eV)**

reaction,type,reaction enthalpy (eV),Gibbs energy of reaction (eV)
O=P(O)(O)OCO → O=COP(=O)(O)O + [H][H],loss of hydrogen from the alcohol,0.500,0.141
O=P(O)(O)OCO + O → O=P(O)(O)O + OCO,hydrolysis of the phosphate,0.131,0.100
O=P(O)(O)OCO + ClCl → O=P(O)(O)OC(O)Cl + Cl,chlorination of a saturated carbon,-1.220,-1.198